Isomers of C9H14Si, calculated (isolated molecules, 298.15 K, machine-learned potential, ±0.2 kcal/mol)

isomer	ΔH relative to the lowest isomer listed (kcal/mol)
[SiH3][C@@H]1C=C[C@H](C2CC2)C=C1	0.0
[SiH3][C@@H]1C=C[C@@H](C2CC2)C=C1	0.1